## Heats of reaction, calculated (gas phase, 298.15 K, ±3 kJ/mol)

reaction: type; reaction enthalpy (kJ/mol); Gibbs energy of reaction (kJ/mol)
[SiH3]C1COO1 + chlorine (ClCl) = [SiH3]C1(Cl)COO1 + hydrogen chloride (Cl): chlorination of a saturated carbon; -138; -135
[SiH3]C1COO1 + chlorine (ClCl) = [SiH3]C1OOC1Cl + hydrogen chloride (Cl): chlorination of a saturated carbon; -137; -134
COC(=O)c1coc(NC(C)=O)n1 + water (O) = acetic acid (CC(=O)O) + COC(=O)c1coc(N)n1: hydrolysis of the C(=O)-N bond; -7; -14
COC(=O)c1coc(NC(C)=O)n1 + water (O) = CC(=O)Nc1nc(C(=O)O)co1 + methanol (CO): hydrolysis of the C(=O)-O bond; 22; 18
COC(=O)c1coc(NC(C)=O)n1 + chlorine (ClCl) = COC(=O)c1coc(NC(=O)CCl)n1 + hydrogen chloride (Cl): chlorination of a saturated carbon; -97; -95
COC(=O)c1coc(NC(C)=O)n1 + chlorine (ClCl) = COC(=O)c1nc(NC(C)=O)oc1Cl + hydrogen chloride (Cl): chlorination of the aromatic ring; -100; -97